## Calculated geometry (isolated molecules, Å, at the energy minimum)

19
C7H7N3O2
C -1.80 0.01 1.03
N -1.11 -0.08 -1.25
H -3.09 -0.09 -0.69
C -0.06 0.13 2.84
C 1.25 -0.06 -1.83
H 1.88 0.14 2.24
C 0.14 -0.03 -0.80
N 1.27 0.16 3.04
H 0.24 -1.04 -3.44
H -2.56 0.04 1.79
H 0.19 0.70 -3.53
O 2.40 -0.01 -1.48
O -0.91 0.16 3.71
H 1.62 0.22 3.98
C 0.83 -0.14 -3.27
C -2.07 -0.05 -0.32
N 0.52 0.03 0.48
C -0.46 0.06 1.38
H 1.72 -0.14 -3.90
SMILES: CC(=O)c1nccc(C(N)=O)n1